**Geometry (computed, gas phase, Å, at the energy minimum)**

37
C12H19F2N3Si
N 0.03 2.49 -1.30
H 1.09 -1.33 0.92
C 2.86 1.87 -2.68
C -1.01 2.36 1.99
H 1.59 -1.49 3.92
C 1.82 0.96 -2.13
H 3.84 1.39 -2.68
C 1.72 -1.77 2.88
C 0.86 -0.99 1.93
H 0.68 3.24 -1.44
H -2.74 -2.67 -0.14
N 1.90 -0.39 -2.18
C 0.03 -0.04 -1.23
C -1.53 -0.20 1.45
H -0.92 -2.17 2.08
H -3.06 0.36 -2.19
H 2.66 -0.94 -2.56
H -3.91 0.28 -0.64
H 2.64 2.17 -3.71
H 2.94 2.77 -2.08
H -2.56 -0.40 1.77
H -1.00 -2.91 -0.37
F 1.45 -3.10 2.78
H -0.77 -0.94 3.32
C -0.61 -1.14 2.26
Si -1.58 -0.51 -0.43
H -0.36 2.56 -0.37
H -0.81 3.38 2.23
H -2.77 1.59 -0.96
N 0.85 -1.02 -1.65
H 1.16 0.06 2.00
C 0.61 1.23 -1.52
H -2.02 -2.53 -1.75
C -1.26 1.20 1.75
F 3.04 -1.61 2.57
C -1.86 -2.33 -0.69
C -2.96 0.53 -1.12

Structure: C#C[C@H](CCC(F)F)[Si](C)(C)c1n[nH]c(C)c1N

27
C8H17NO
H -0.59 0.93 -2.64
H 1.34 -1.13 2.08
C -1.06 -0.03 -2.46
H 2.71 -0.12 0.17
H 0.45 -0.07 3.17
C -0.04 -0.32 -0.25
C 1.74 0.96 1.76
N -1.29 -0.24 -1.03
C 2.15 0.81 0.30
H -2.43 -1.53 0.18
H -1.74 0.99 0.66
C -0.41 -0.25 1.24
H 1.26 0.68 -1.65
H -0.43 -0.83 -2.90
H 1.22 1.91 1.90
C -2.11 -1.43 -0.85
H -0.97 -1.16 1.51
H -2.02 -0.04 -2.97
C 0.80 -0.18 2.14
H -1.58 -2.34 -1.15
C 0.93 0.80 -0.62
H 0.45 -1.29 -0.44
H -3.00 -1.33 -1.47
H 2.61 0.96 2.41
H 2.81 1.63 0.00
O -1.22 0.89 1.47
H 0.41 1.75 -0.55

Structure: CN(C)[C@H]1CCCC[C@H]1O

27
C8H17NO
H 1.22 0.33 2.20
N -0.37 -0.91 1.42
H 0.54 -2.77 1.18
H -1.95 -0.70 2.75
C -0.45 -2.36 1.38
H -0.06 1.73 0.68
H -1.53 0.35 -0.86
C -0.67 -0.31 -1.04
C 0.22 -0.35 0.20
H -0.53 0.25 -3.12
C -1.66 -0.34 1.77
C 0.11 0.22 -2.24
H 1.27 1.96 -2.80
H 1.94 2.56 -0.45
H -1.07 -1.30 -1.25
C 0.78 1.04 0.49
C 0.69 1.60 -1.94
O 1.62 1.00 1.63
H -0.13 2.30 -1.80
H 0.93 -0.47 -2.47
H 2.42 0.92 -0.85
H -1.14 -2.73 0.61
C 1.56 1.57 -0.69
H -1.60 0.74 1.81
H 1.09 -0.98 -0.02
H -0.78 -2.73 2.35
H -2.45 -0.62 1.06

Structure: CN(C)[C@H]1CCCC[C@@H]1O

15
C5H4F4O2
H -2.02 1.23 0.44
H -0.29 1.57 0.20
C -1.08 0.83 0.08
H 0.62 -1.96 1.48
C -0.81 -0.46 0.85
F -2.26 -0.26 -1.65
F -0.15 0.05 -1.96
H 3.56 -0.47 0.37
O -1.74 -1.04 1.36
F 1.80 0.72 -0.03
C -1.25 0.58 -1.40
O 2.88 -1.04 0.75
C 1.70 -0.46 0.58
C 0.54 -1.00 0.98
F -1.51 1.72 -2.04

Structure: O=C(/C=C(/O)F)CC(F)(F)F